## Computed bonds broken and formed (isolated molecules, 298.15 K, bond dissociation enthalpies in kcal/mol, ±0.7 kcal/mol)

CN(C)c1cccc(S(=O)(=O)NCC(=O)O)c1 + C → CS(=O)(=O)NCC(=O)O + CN(C)c1ccccc1
Broken: S-C in CN(C)c1cccc(S(=O)(=O)NCC(=O)O)c1 86.7, C-H in C 104.7
Formed: S-C in CS(=O)(=O)NCC(=O)O 74.9, C-H in CN(C)c1ccccc1 112.1
ΔH = 191.4 - 187.0 = 4.4 kcal/mol

CN(C)c1cccc(S(=O)(=O)NCS(C)(=O)=O)c1 + C → CS(C)(=O)=O + CNS(=O)(=O)c1cccc(N(C)C)c1
Broken: S-C in CN(C)c1cccc(S(=O)(=O)NCS(C)(=O)=O)c1 66.9, C-H in C 104.7
Formed: S-C in CS(C)(=O)=O 72.3, C-H in CNS(=O)(=O)c1cccc(N(C)C)c1 95.8
ΔH = 171.6 - 168.1 = 3.5 kcal/mol

CNS(=O)(=O)c1cccc(C#N)c1 + C → CC#N + CNS(=O)(=O)c1ccccc1
Broken: C-C in CNS(=O)(=O)c1cccc(C#N)c1 131.6, C-H in C 104.7
Formed: C-C in CC#N 122.3, C-H in CNS(=O)(=O)c1ccccc1 113.1
ΔH = 236.3 - 235.4 = 0.9 kcal/mol